## Enthalpies of homolysis of c1ccc2c(CSc3ccc4cnncc4c3)c[nH]c2c1, calculated (gas phase, 298.15 K, machine-learned potential, ±3 kJ/mol)

bond	radicals formed	enthalpy of homolysis (kJ/mol)
C-S	[CH2]c1c[nH]c2ccccc12 + [S]c1ccc2cnncc2c1	246
C-H	[CH](Sc1ccc2cnncc2c1)c1c[nH]c2ccccc12 + hydrogen atom, [H]	356
N-H	C1=C(CSc2ccc3cnncc3c2)c2ccccc2[N]1 + hydrogen atom, [H]	376
C-S	[S]Cc1c[nH]c2ccccc12 + [c]1ccc2cnncc2c1	377
C-C	[c]1c[nH]c2ccccc12 + [CH2]Sc1ccc2cnncc2c1	440
C-H	[c]1nncc2cc(SCc3c[nH]c4ccccc34)ccc12 + hydrogen atom, [H]	447
C-H	[c]1nncc2ccc(SCc3c[nH]c4ccccc34)cc12 + hydrogen atom, [H]	450
C-H	[c]1ccc2c(CSc3ccc4cnncc4c3)c[nH]c2c1 + hydrogen atom, [H]	473
C-H	[c]1ccc2[nH]cc(CSc3ccc4cnncc4c3)c2c1 + hydrogen atom, [H]	474
C-H	[c]1cc2cnncc2cc1SCc1c[nH]c2ccccc12 + hydrogen atom, [H]	474
C-H	[c]1cccc2[nH]cc(CSc3ccc4cnncc4c3)c12 + hydrogen atom, [H]	475
C-H	[c]1cc(SCc2c[nH]c3ccccc23)cc2cnncc12 + hydrogen atom, [H]	475
C-H	[c]1cccc2c(CSc3ccc4cnncc4c3)c[nH]c12 + hydrogen atom, [H]	476
C-H	[c]1c(SCc2c[nH]c3ccccc23)ccc2cnncc12 + hydrogen atom, [H]	479
C-H	[c]1[nH]c2ccccc2c1CSc1ccc2cnncc2c1 + hydrogen atom, [H]	500